**Binding of pairs of molecules (computed, gas phase, best geometry found, against the relaxed molecules far apart, from a machine-learned potential, ±0.1 kcal/mol)**

{"pair": "CB(C)CS with chlorobenzene, Clc1ccccc1", "binding_energy_kcal_per_mol": 4.2}
{"pair": "COC(C)(O)O with acetaldehyde, CC=O", "binding_energy_kcal_per_mol": 7.4}
{"pair": "acetic acid, CC(=O)O with dimethyl sulfoxide, CS(C)=O", "binding_energy_kcal_per_mol": 14.6}